Computed positions (Å), relaxed molecules. Atoms in the order of the SMILES, hydrogens last

C=CCCC(=O)OCCC(=O)O

24
C=CCCC(=O)OCCC(=O)O
C -1.27 1.81 0.46
C -1.27 1.54 -0.85
C -1.73 0.27 -1.49
C -2.11 -0.84 -0.51
C -0.96 -1.29 0.36
O -1.03 -1.51 1.54
O 0.16 -1.43 -0.36
C 1.34 -1.75 0.39
C 1.88 -0.52 1.09
C 2.35 0.53 0.12
O 2.59 0.35 -1.05
O 2.52 1.72 0.73
H -0.91 2.77 0.82
H -1.62 1.11 1.20
H -0.91 2.30 -1.54
H -2.59 0.48 -2.12
H -0.95 -0.09 -2.16
H -2.92 -0.54 0.15
H -2.45 -1.72 -1.08
H 2.05 -2.11 -0.35
H 1.11 -2.52 1.12
H 1.13 -0.09 1.75
H 2.73 -0.79 1.72
H 2.85 2.32 0.05

Double bonds: C1=C2, C5=O6, C10=O11

Angles: C1–C2–C3 126°, C2–C3–C4 115°, C3–C4–C5 113°, C4–C5–O6 125°, C4–C5–O7 111°, O6–C5–O7 124°, C5–O7–C8 115°, O7–C8–C9 111°, C8–C9–C10 112°, C9–C10–O11 126°, C9–C10–O12 111°, O11–C10–O12 123°

OCC=C=CCOc1ccccc1

25
OCC=C=CCOc1ccccc1
O -1.00 -0.47 -4.12
C -0.12 -0.46 -3.00
C 0.52 0.88 -2.80
C 0.37 1.57 -1.69
C 0.23 2.20 -0.55
C 1.18 2.03 0.60
O 0.51 1.56 1.76
C 0.13 0.25 1.81
C 0.47 -0.71 0.86
C 0.04 -2.02 1.03
C -0.73 -2.38 2.12
C -1.07 -1.41 3.07
C -0.64 -0.10 2.91
H -1.69 0.17 -3.95
H 0.64 -1.21 -3.23
H -0.64 -0.77 -2.09
H 1.10 1.29 -3.62
H -0.61 2.87 -0.40
H 2.01 1.37 0.33
H 1.59 2.99 0.89
H 1.07 -0.46 -0.01
H 0.31 -2.76 0.29
H -1.07 -3.40 2.24
H -1.67 -1.68 3.93
H -0.90 0.66 3.63

Double bonds: C3=C4, C4=C5
Aromatic bonds: C8:C9, C8:C13, C9:C10, C10:C11, C11:C12, C12:C13

Angles: O1–C2–C3 112°, C2–C3–C4 122°, C3–C4–C5 177°, C4–C5–C6 123°, C5–C6–O7 111°, C6–O7–C8 119°, O7–C8–C9 125°, O7–C8–C13 115°, C9–C8–C13 120°, C8–C9–C10 119°, C9–C10–C11 121°, C10–C11–C12 119°, C11–C12–C13 120°, C8–C13–C12 120°

c1ccc([C@@H]2O[C@@H]2C2CC2)cc1

24
c1ccc([C@@H]2O[C@@H]2C2CC2)cc1
C 0.64 -3.32 0.74
C -0.31 -2.89 -0.18
C -0.86 -1.62 -0.08
C -0.48 -0.77 0.96
C -1.05 0.59 1.10
O -2.05 0.99 0.16
C -0.79 1.67 0.13
C 0.07 1.50 -1.06
C 1.18 2.49 -1.27
C -0.03 2.53 -2.15
C 0.46 -1.21 1.90
C 1.02 -2.48 1.78
H 1.07 -4.31 0.66
H -0.61 -3.54 -0.99
H -1.60 -1.27 -0.78
H -1.27 0.89 2.12
H -0.85 2.69 0.50
H 0.25 0.48 -1.37
H 1.30 3.27 -0.53
H 2.10 2.12 -1.69
H 0.07 2.20 -3.17
H -0.73 3.34 -2.00
H 0.75 -0.56 2.71
H 1.75 -2.81 2.51

Aromatic bonds: C1:C2, C1:C12, C2:C3, C3:C4, C4:C11, C11:C12

Angles: C2–C1–C12 120°, C1–C2–C3 120°, C2–C3–C4 120°, C3–C4–C5 122°, C3–C4–C11 119°, C5–C4–C11 119°, C4–C5–O6 118°, C4–C5–C7 123°, O6–C5–C7 59°, C5–O6–C7 62°, C5–C7–O6 59°, C5–C7–C8 123°, O6–C7–C8 118°, C7–C8–C9 118°, C7–C8–C10 118°, C9–C8–C10 60°, C8–C9–C10 60°, C8–C10–C9 60°, C4–C11–C12 120°, C1–C12–C11 120°

N[C@@H](C(=O)NCO)c1ccc(Cl)cc1

25
N[C@@H](C(=O)NCO)c1ccc(Cl)cc1
N -1.06 -1.79 -0.90
C -0.96 -0.83 0.21
C 0.30 -1.09 1.03
O 0.38 -0.73 2.20
N 1.31 -1.69 0.38
C 2.53 -1.98 1.10
O 2.34 -2.88 2.15
C -0.91 0.59 -0.31
C -1.32 1.63 0.53
C -1.25 2.95 0.10
C -0.77 3.22 -1.17
Cl -0.71 4.86 -1.72
C -0.35 2.21 -2.02
C -0.42 0.89 -1.57
H -1.32 -2.70 -0.54
H -1.78 -1.50 -1.54
H -1.79 -0.91 0.92
H 1.12 -2.07 -0.53
H 2.94 -1.03 1.47
H 3.24 -2.43 0.40
H 1.79 -2.42 2.79
H -1.68 1.40 1.52
H -1.57 3.76 0.74
H 0.02 2.44 -3.00
H -0.08 0.09 -2.22

Double bond: C3=O4
Aromatic bonds: C8:C9, C8:C14, C9:C10, C10:C11, C11:C13, C13:C14

Angles: N1–C2–C3 111°, N1–C2–C8 111°, C3–C2–C8 109°, C2–C3–O4 121°, C2–C3–N5 116°, O4–C3–N5 123°, C3–N5–C6 119°, N5–C6–O7 113°, C2–C8–C9 119°, C2–C8–C14 122°, C9–C8–C14 119°, C8–C9–C10 120°, C9–C10–C11 119°, C10–C11–Cl12 119°, C10–C11–C13 122°, Cl12–C11–C13 119°, C11–C13–C14 118°, C8–C14–C13 121°

O=C(O)CC(=O)CCC(=O)C1CC1

25
O=C(O)CC(=O)CCC(=O)C1CC1
O -3.48 1.57 1.49
C -3.01 2.17 0.56
O -3.29 3.46 0.30
C -2.07 1.60 -0.47
C -1.77 0.14 -0.25
O -2.00 -0.68 -1.12
C -1.15 -0.28 1.07
C -0.03 -1.28 0.83
C 1.09 -0.67 0.03
O 1.03 0.48 -0.38
C 2.26 -1.53 -0.25
C 3.61 -0.84 -0.36
C 2.94 -1.34 -1.59
H -3.90 3.75 1.00
H -2.50 1.74 -1.46
H -1.13 2.16 -0.42
H -0.78 0.60 1.60
H -1.94 -0.72 1.67
H 0.38 -1.65 1.78
H -0.40 -2.15 0.28
H 2.24 -2.53 0.17
H 4.46 -1.38 0.02
H 3.60 0.22 -0.19
H 3.33 -2.23 -2.06
H 2.49 -0.61 -2.24

Double bonds: O1=C2, C5=O6, C9=O10

Angles: O1–C2–O3 123°, O1–C2–C4 126°, O3–C2–C4 111°, C2–C4–C5 113°, C4–C5–O6 121°, C4–C5–C7 118°, O6–C5–C7 121°, C5–C7–C8 110°, C7–C8–C9 111°, C8–C9–O10 122°, C8–C9–C11 117°, O10–C9–C11 121°, C9–C11–C12 117°, C9–C11–C13 117°, C12–C11–C13 59°, C11–C12–C13 60°, C11–C13–C12 61°

C=CO[C@@H](/C=C\c1ccco1)[S@@](C)=O

26
C=CO[C@@H](/C=C\c1ccco1)[S@@](C)=O
C -2.06 3.79 0.31
C -1.70 2.55 0.04
O -0.50 2.05 0.51
C -0.20 0.73 0.15
C 1.26 0.53 0.35
C 2.01 -0.46 -0.16
C 1.61 -1.52 -1.05
C 2.33 -2.55 -1.59
C 1.42 -3.31 -2.39
C 0.22 -2.68 -2.28
O 0.32 -1.60 -1.47
S -1.14 -0.51 1.18
C -0.75 0.23 2.77
O -2.58 -0.24 0.93
H -1.44 4.45 0.91
H -3.00 4.16 -0.07
H -2.30 1.85 -0.52
H -0.53 0.51 -0.86
H 1.73 1.26 0.99
H 3.06 -0.49 0.10
H 3.38 -2.74 -1.42
H 1.63 -4.19 -2.96
H -0.75 -2.88 -2.69
H -1.29 -0.35 3.50
H 0.33 0.15 2.95
H -1.07 1.26 2.77

Double bonds: C1=C2, C5=C6, S12=O14
Aromatic bonds: C7:C8, C7:O11, C8:C9, C9:C10, C10:O11

Angles: C1–C2–O3 120°, C2–O3–C4 116°, O3–C4–C5 108°, O3–C4–S12 112°, C5–C4–S12 109°, C4–C5–C6 127°, C5–C6–C7 128°, C6–C7–C8 131°, C6–C7–O11 120°, C8–C7–O11 109°, C7–C8–C9 107°, C8–C9–C10 106°, C9–C10–O11 111°, C7–O11–C10 108°, C4–S12–C13 96°, C4–S12–O14 106°, C13–S12–O14 107°

N[C@@H](Cc1ccccc1)[C@H]1CO1

25
N[C@@H](Cc1ccccc1)[C@H]1CO1
N -1.68 0.84 0.17
C -0.87 0.07 1.11
C 0.61 0.24 0.78
C 0.95 -0.34 -0.57
C 1.03 0.48 -1.70
C 1.30 -0.07 -2.95
C 1.50 -1.43 -3.09
C 1.43 -2.25 -1.96
C 1.16 -1.71 -0.72
C -1.14 0.56 2.51
C -1.54 1.93 2.80
O -2.50 0.86 2.83
H -2.66 0.74 0.41
H -1.56 0.47 -0.77
H -1.11 -1.00 1.09
H 1.20 -0.26 1.55
H 0.85 1.30 0.81
H 0.87 1.54 -1.59
H 1.35 0.58 -3.81
H 1.71 -1.86 -4.06
H 1.59 -3.32 -2.06
H 1.11 -2.35 0.15
H -0.63 0.00 3.29
H -1.32 2.35 3.77
H -1.66 2.62 1.98

Aromatic bonds: C4:C5, C4:C9, C5:C6, C6:C7, C7:C8, C8:C9

Angles: N1–C2–C3 110°, N1–C2–C10 109°, C3–C2–C10 110°, C2–C3–C4 112°, C3–C4–C5 121°, C3–C4–C9 121°, C5–C4–C9 119°, C4–C5–C6 120°, C5–C6–C7 121°, C6–C7–C8 119°, C7–C8–C9 120°, C4–C9–C8 121°, C2–C10–C11 123°, C2–C10–O12 117°, C11–C10–O12 60°, C10–C11–O12 59°, C10–O12–C11 61°

C1C[C@@H]([C@H]2CO2)N1

16
C1C[C@@H]([C@H]2CO2)N1
C 0.82 1.70 0.42
C 1.00 0.31 1.05
C 0.55 -0.24 -0.32
C -0.41 -1.39 -0.34
C -1.86 -1.18 -0.29
O -1.20 -1.50 -1.53
N -0.04 1.08 -0.62
H 0.33 2.47 1.01
H 1.77 2.10 0.03
H 0.27 0.11 1.82
H 1.99 0.04 1.40
H 1.41 -0.48 -0.95
H -0.02 -2.33 0.02
H -2.49 -1.96 0.10
H -2.22 -0.16 -0.23
H 0.10 1.41 -1.56

Angles: C2–C1–N7 89°, C1–C2–C3 86°, C2–C3–C4 118°, C2–C3–N7 89°, C4–C3–N7 115°, C3–C4–C5 122°, C3–C4–O6 115°, C5–C4–O6 60°, C4–C5–O6 59°, C4–O6–C5 61°, C1–N7–C3 90°